Calculated electron affinities of radicals (isolated molecules, 298.15 K, machine-learned potential, ±0.02 eV)

| radical | anion | electron affinity (eV) |
| --- | --- | --- |
| [O]C1CSC1[N+](=O)[O-] | O=[N+]([O-])C1SCC1[O-] | 3.160 |